Isomers (calculated, gas phase, 298.15 K)

**C11H16FNO2 (±0.7 kcal/mol)**

isomer,enthalpy above the lowest of these (kcal/mol)
COC(=O)[C@H](C)n1cc(C(C)C)cc1F,0.0
CN(C)[C@H](O)[C@H](O)Cc1ccc(F)cc1,3.0
CN(C)COCOCc1ccc(F)cc1,21.4
CCN(C)c1c(OC)ccc(OC)c1F,33.1
CCOc1ccc(F)c(NOC(C)C)c1,39.2

**C15H16O2 (±0.3 kcal/mol)**

isomer,enthalpy above the lowest of these (kcal/mol)
CC(=O)O/C=C/C=C/C=C/c1ccc(C)cc1,0.0
CC(=O)O/C=C/C=C\C=C\c1ccc(C)cc1,1.2
CC(=O)O/C=C/C=C/C=C\c1ccc(C)cc1,2.4
CC(=O)O/C=C/C=C\C=C/c1ccc(C)cc1,3.7